**Calculated bonds broken and formed (isolated molecules, 298.15 K, bond dissociation enthalpies in kJ/mol, from a machine-learned potential, ±2 kJ/mol)**

O=CC[SiH3] + methane, C -> acetaldehyde, CC=O + C[SiH3]
Broken: C-C in O=CC[SiH3] 344.7, C-H in methane, C 438.0
Formed: C-C in acetaldehyde, CC=O 353.0, C-H in C[SiH3] 424.6
ΔH = 782.7 - 777.6 = 5.1 kJ/mol

COC(=O)C=CC=NCF + hydrogen peroxide, OO -> COC(=O)O + OC=CC=NCF
Broken: C-C in COC(=O)C=CC=NCF 443.2, O-O in hydrogen peroxide, OO 209.5
Formed: C-O in COC(=O)O 468.3, C-O in OC=CC=NCF 492.3
ΔH = 652.7 - 960.6 = -307.9 kJ/mol

CSc1nc(C)no1 + chlorine, ClCl -> CSc1nc(CCl)no1 + hydrogen chloride, Cl
Broken: C-H in CSc1nc(C)no1 390.4, Cl-Cl in chlorine, ClCl 242.0
Formed: C-Cl in CSc1nc(CCl)no1 303.6, H-Cl in hydrogen chloride, Cl 431.1
ΔH = 632.4 - 734.7 = -102.3 kJ/mol